## Geometry, calculated (gas phase, Å, at the energy minimum)

40
C14H19NO3S3
C 0.19 1.23 -0.23
C -3.40 2.88 1.99
H 2.09 -2.93 -3.61
C -1.62 -0.88 -0.21
C 2.35 -3.37 -1.52
C 2.29 -1.46 -0.02
C 2.15 -2.52 -2.61
S 2.34 -0.96 1.67
C -2.27 0.64 1.78
O -4.09 2.48 2.90
O 1.76 1.67 -2.31
C 2.08 -0.62 -1.12
C -0.12 2.70 0.08
O 2.76 1.67 -0.05
H 2.76 0.30 1.44
H -3.58 -0.13 0.25
H -2.02 -1.64 -0.88
C -2.36 2.08 1.25
H -2.70 2.08 0.21
C 2.43 -2.83 -0.24
C -1.04 2.87 1.29
H 1.85 -0.49 -3.24
H -2.92 0.58 2.65
H -0.50 2.60 2.20
S 1.82 1.12 -0.99
H -2.97 -1.35 1.35
H 0.82 3.22 0.28
H -1.26 3.94 1.37
H 2.61 -3.48 0.61
H -0.56 3.15 -0.81
H 2.72 -5.04 -2.62
H -0.76 -1.32 0.29
C -2.69 -0.45 0.79
H 2.89 -5.26 -0.97
H -3.50 3.92 1.63
H -1.26 0.43 2.14
C 2.02 -1.16 -2.41
S -1.02 0.43 -1.31
H 0.29 0.65 0.68
N 2.44 -4.74 -1.70

Structure: Nc1ccc(S(=O)(=O)[C@H]2CC[C@H](C=O)CCCS2)c(S)c1